Calculated vibrations (isolated molecules, harmonic)

**C#Cc1cccc2ccc(OC(C)=O)cc12, C14H10O2**

Frequencies (harmonic, cm-1): 31, 52, 66, 86, 116, 129, 161, 198, 277, 304, 311, 376, 410, 446, 467, 501, 519, 531, 574, 576, 599, 619, 639, 663, 677, 710, 759, 765, 795, 841, 866, 885, 915, 929, 964, 973, 990, 1029, 1046, 1071, 1088, 1160, 1181, 1199, 1230, 1251, 1263, 1284, 1349, 1398, 1409, 1417, 1478, 1480, 1487, 1492, 1547, 1628, 1635, 1677, 1822, 2160, 3068, 3143, 3181, 3184, 3186, 3197, 3209, 3210, 3219, 3461
Zero-point energy: 517.7 kJ/mol
Entropy at 298.15 K (vibrations below 60 cm^-1 counted as 60): 492.2 J/(mol K)
Rotational constants (GHz): 0.998, 0.339, 0.264

**CS(=O)(=O)c1cccc2cc(S)[nH]c12, C9H9NO2S2**

Frequencies (harmonic, cm-1): 39, 98, 105, 118, 145, 213, 214, 239, 277, 287, 309, 320, 367, 420, 460, 502, 537, 553, 561, 600, 620, 657, 671, 755, 773, 794, 826, 870, 932, 952, 958, 970, 977, 985, 988, 1075, 1124, 1154, 1181, 1210, 1234, 1314, 1336, 1352, 1354, 1376, 1424, 1458, 1462, 1470, 1517, 1547, 1620, 1656, 2677, 3058, 3163, 3175, 3189, 3200, 3212, 3264, 3624
Zero-point energy: 439.7 kJ/mol
Entropy at 298.15 K (vibrations below 60 cm^-1 counted as 60): 469.5 J/(mol K)
Rotational constants (GHz): 0.874, 0.414, 0.301

**C=C(S)c1c(C(N)=O)sc2c1C[C@H](S(=O)(=O)NC(=O)OCN)S2, C11H13N3O5S4**

Frequencies (harmonic, cm-1): 22, 42, 44, 53, 71, 84, 94, 105, 116, 121, 128, 136, 155, 165, 201, 206, 211, 234, 263, 277, 281, 301, 319, 330, 346, 353, 362, 408, 425, 436, 470, 474, 494, 504, 516, 530, 536, 558, 574, 627, 632, 675, 706, 713, 725, 737, 770, 774, 777, 781, 812, 830, 921, 936, 939, 946, 959, 982, 1010, 1024, 1069, 1096, 1113, 1138, 1159, 1179, 1198, 1206, 1223, 1240, 1264, 1276, 1314, 1390, 1393, 1397, 1424, 1429, 1446, 1474, 1484, 1486, 1516, 1561, 1631, 1663, 1689, 1720, 1802, 2702, 3045, 3097, 3105, 3109, 3149, 3165, 3254, 3528, 3576, 3605, 3638, 3714
Zero-point energy: 663.2 kJ/mol
Entropy at 298.15 K (vibrations below 60 cm^-1 counted as 60): 679.3 J/(mol K)
Rotational constants (GHz): 0.294, 0.175, 0.154

**CN(CS(N)(=O)=O)c1cnnc2cc(F)c(S)nc12, C9H10FN5O2S2**

Frequencies (harmonic, cm-1): 36, 52, 63, 90, 104, 140, 151, 168, 215, 229, 235, 255, 282, 302, 336, 344, 360, 379, 395, 416, 433, 454, 458, 492, 521, 531, 574, 595, 602, 630, 638, 656, 714, 720, 763, 768, 811, 881, 886, 894, 923, 932, 970, 976, 1085, 1102, 1109, 1144, 1150, 1161, 1177, 1189, 1214, 1256, 1293, 1314, 1331, 1382, 1400, 1422, 1437, 1442, 1460, 1477, 1513, 1524, 1545, 1567, 1596, 1598, 1658, 2644, 3013, 3068, 3104, 3148, 3192, 3221, 3222, 3500, 3628
Zero-point energy: 536.3 kJ/mol
Entropy at 298.15 K (vibrations below 60 cm^-1 counted as 60): 551.2 J/(mol K)
Rotational constants (GHz): 0.417, 0.300, 0.183

**CC[C@H]1CC[C@H](C(C)=O)[C@@H](N(C)C)C1, C12H23NO**

Frequencies (harmonic, cm-1): 50, 58, 82, 89, 115, 131, 148, 155, 181, 234, 247, 250, 263, 269, 295, 314, 356, 402, 425, 447, 464, 475, 519, 549, 594, 627, 776, 796, 844, 864, 888, 918, 946, 964, 972, 1003, 1028, 1038, 1057, 1072, 1074, 1080, 1108, 1121, 1136, 1148, 1151, 1185, 1188, 1199, 1224, 1266, 1273, 1294, 1308, 1313, 1324, 1337, 1348, 1373, 1376, 1383, 1391, 1400, 1404, 1415, 1418, 1444, 1470, 1474, 1483, 1484, 1491, 1493, 1497, 1503, 1504, 1508, 1513, 1516, 1525, 1770, 2951, 2961, 2986, 3006, 3011, 3018, 3021, 3035, 3036, 3037, 3039, 3055, 3066, 3071, 3073, 3076, 3085, 3109, 3111, 3117, 3118, 3123, 3160
Zero-point energy: 885.7 kJ/mol
Entropy at 298.15 K (vibrations below 60 cm^-1 counted as 60): 524.8 J/(mol K)
Rotational constants (GHz): 0.952, 0.471, 0.366